# Bond dissociation enthalpy by substituent, calculated (gas phase, 298.15 K, from a machine-learned potential, ±0.4 kcal/mol)

{"substituent": "amino", "molecule": "NCC(N)CC=O", "product": "[CH2]N + N[CH]CC=O", "bond_dissociation_enthalpy_kcal_per_mol": 76.7}
{"substituent": "acetyl", "molecule": "CC(=O)CC(N)CC=O", "product": "[CH2]C(C)=O + N[CH]CC=O", "bond_dissociation_enthalpy_kcal_per_mol": 77.3}
{"substituent": "cyclopropyl", "molecule": "NC(CC=O)CC1CC1", "product": "N[CH]CC=O + [CH2]C1CC1", "bond_dissociation_enthalpy_kcal_per_mol": 79.5}
{"substituent": "isopropyl", "molecule": "CC(C)CC(N)CC=O", "product": "[CH2]C(C)C + N[CH]CC=O", "bond_dissociation_enthalpy_kcal_per_mol": 81.5}
{"substituent": "aminomethyl", "molecule": "NCCC(N)CC=O", "product": "[CH2]CN + N[CH]CC=O", "bond_dissociation_enthalpy_kcal_per_mol": 82.1}
{"substituent": "chloro", "molecule": "NC(CCl)CC=O", "product": "N[CH]CC=O + [CH2]Cl", "bond_dissociation_enthalpy_kcal_per_mol": 82.1}
{"substituent": "benzyl", "molecule": "NC(CC=O)CCc1ccccc1", "product": "N[CH]CC=O + [CH2]Cc1ccccc1", "bond_dissociation_enthalpy_kcal_per_mol": 83.0}
{"substituent": "H", "molecule": "CC(N)CC=O", "product": "[CH3] + N[CH]CC=O", "bond_dissociation_enthalpy_kcal_per_mol": 83.2}